Calculated reaction enthalpies from bond strengths (gas phase, 298.15 K, bond dissociation enthalpies in kJ/mol, ±1.8 kJ/mol)

C=CC[SiH2]S + Cl -> C=CCl + C[SiH2]S
Broken: C-C in C=CC[SiH2]S 416, Cl-H in Cl 431
Formed: C-Cl in C=CCl 396, C-H in C[SiH2]S 424
ΔH = 847 - 820 = 27 kJ/mol

C=CC[SiH2]c1ccc(C)cc1 + C -> C=CCC + Cc1ccc([SiH3])cc1
Broken: C-Si in C=CC[SiH2]c1ccc(C)cc1 303, C-H in C 438
Formed: C-C in C=CCC 314, Si-H in Cc1ccc([SiH3])cc1 377
ΔH = 741 - 691 = 50 kJ/mol

C=C[SiH2]C + Br -> CBr + C=C[SiH3]
Broken: C-Si in C=C[SiH2]C 369, Br-H in Br 365
Formed: C-Br in CBr 294, Si-H in C=C[SiH3] 378
ΔH = 734 - 672 = 62 kJ/mol